Relaxed molecules, calculated positions (Å). Atoms in no particular order

Positions:
C1 -1.798 -0.343 -2.746
H2 1.157 2.306 -0.170
C3 -0.021 0.802 0.858
H4 -1.209 0.556 -2.612
H5 -3.507 -2.255 -1.774
C6 2.613 0.726 2.849
H7 2.526 1.639 3.432
H8 -2.821 -0.081 -3.015
H9 0.894 2.624 1.571
N10 -0.521 0.485 -0.392
O11 2.773 -0.064 0.378
H12 -1.369 -0.951 -3.543
O13 -0.371 0.325 1.925
H14 -1.236 -1.285 0.454
H15 -1.990 -3.041 -2.241
N16 -1.791 -1.093 -1.507
C17 1.061 1.859 0.817
O18 3.630 2.193 0.960
C19 -1.175 -0.640 -0.421
H20 1.770 0.065 3.022
S21 2.666 1.147 1.137
H22 -2.386 -2.828 -0.527
C23 -2.456 -2.377 -1.512
H24 3.558 0.230 3.054

SMILES: CN(C)/C=N/C(=O)CS(C)(=O)=O

Positions:
C1 -0.252 -0.134 3.490
C2 -1.033 0.743 -1.327
C3 -0.346 -0.663 4.848
C4 -0.073 0.821 1.003
H5 -2.132 0.413 0.501
H6 -0.236 1.904 1.025
H7 -1.090 -1.455 4.903
H8 0.401 1.066 -2.883
C9 1.323 0.569 0.423
C10 -1.091 -1.935 -4.021
H11 -1.026 -0.882 0.107
H12 0.609 -1.074 5.171
C13 -1.143 0.204 0.095
H14 0.599 -1.548 -1.333
H15 1.318 2.190 -0.978
C16 0.636 -0.949 -2.244
H17 -1.778 -2.321 -4.732
H18 2.074 1.042 1.057
H19 2.422 0.896 -1.407
C20 0.356 0.530 -1.933
C21 -0.304 -1.506 -3.215
H22 1.649 -1.044 -2.639
H23 1.522 -0.504 0.452
C24 -0.176 0.313 2.371
H25 -1.787 0.281 -1.965
C26 1.429 1.102 -1.003
H27 -1.241 1.818 -1.315
H28 -0.632 0.120 5.549

SMILES: C#CC[C@@H]1CC[C@H](C#CC)CC1

Positions:
H1 -0.878 -2.573 -0.512
C2 -1.107 -0.971 1.668
C3 -2.199 -0.058 1.135
C4 1.149 -0.217 0.814
O5 -2.304 2.005 0.017
H6 0.943 -2.656 -2.161
C7 -1.960 3.392 -0.096
H8 -2.566 -0.379 0.166
C9 2.125 -1.142 -1.203
H10 1.203 0.477 1.642
H11 -0.885 3.500 -0.214
H12 3.038 0.380 -0.002
H13 -0.768 -0.584 2.628
H14 -1.533 -1.960 1.829
C15 -0.022 -1.918 -0.398
C16 -1.759 1.388 1.069
Br17 -3.759 -0.098 2.312
H18 3.954 -0.401 -2.055
C19 0.035 -1.042 0.687
C20 3.243 -1.210 -2.206
H21 3.785 -2.153 -2.123
O22 -1.020 1.913 1.859
C23 2.179 -0.270 -0.120
C24 1.006 -1.967 -1.328
H25 2.861 -1.141 -3.223
H26 -2.482 3.750 -0.975
H27 -2.279 3.931 0.792

SMILES: COC(=O)[C@H](Br)Cc1ccc(C)cc1

Positions:
H1 0.219 -0.957 1.342
H2 2.696 -0.923 3.014
H3 1.072 -0.341 3.398
H4 1.587 -0.101 -1.063
C5 -1.397 -1.329 -1.545
H6 2.460 0.770 3.441
H7 0.317 1.925 -0.311
H8 -2.295 0.292 -2.576
H9 -2.100 1.964 -0.833
C10 -1.620 1.002 -0.657
C11 -0.132 1.123 -0.895
H12 -1.855 -2.230 -1.933
H13 -1.769 0.747 0.395
C14 -2.221 -0.077 -1.550
C15 -0.133 -1.378 -1.121
C16 1.861 0.269 1.467
C17 2.017 -0.076 2.928
H18 0.415 -2.312 -1.146
O19 2.627 1.013 0.883
H20 -3.239 -0.305 -1.232
F21 0.074 1.428 -2.240
N22 0.813 -0.328 0.833
C23 0.603 -0.180 -0.598

SMILES: CC(=O)N[C@H]1C=CCC[C@@H]1F

Positions:
Br1 1.663 -1.460 2.058
C2 1.127 -0.432 0.621
H3 0.216 -0.917 -1.333
H4 -1.321 0.812 0.708
C5 -1.296 0.156 -0.161
C6 0.117 -0.277 -0.459
H7 -1.933 -0.706 0.043
H8 -1.725 0.692 -1.009
C9 1.309 0.617 -0.111
H10 1.845 1.513 -0.357

SMILES: C[C@H]1C=C1Br

Positions:
H1 0.790 -1.149 1.912
C2 2.920 1.110 -1.481
H3 0.419 1.303 -2.368
C4 -1.710 -0.969 1.138
N5 -2.923 -0.433 0.822
C6 1.863 -0.097 0.371
H7 2.838 -0.239 0.813
H8 -3.696 -0.734 1.388
C9 1.745 0.595 -0.838
C10 0.727 -0.597 0.985
C11 0.495 0.781 -1.426
N12 3.868 1.527 -2.000
H13 -2.983 0.475 0.403
H14 -1.601 0.410 -1.273
C15 -0.528 -0.399 0.413
C16 -0.639 0.286 -0.797
O17 -1.586 -1.873 1.939

SMILES: N#Cc1ccc(C(N)=O)cc1

Positions:
C1 -1.514 -0.925 -0.737
C2 -1.839 -0.335 -2.070
H3 -2.866 -0.653 2.461
O4 -1.393 0.021 4.083
C5 -0.880 0.388 -1.156
H6 0.733 -1.448 -2.478
C7 2.692 1.558 -1.269
C8 0.902 0.151 3.359
H9 -2.816 0.107 -2.196
H10 -3.550 -1.130 0.143
C11 2.616 -0.451 -2.318
H12 3.289 2.399 -0.942
H13 0.859 2.355 -0.491
C14 -2.511 -0.918 0.360
O15 -0.864 -0.414 1.929
C16 1.249 -0.570 -2.113
H17 1.425 -0.792 3.207
N18 3.349 0.588 -1.910
C19 -2.184 -0.672 1.625
C20 0.567 0.444 -1.442
C21 1.326 1.532 -1.015
H22 -1.428 -0.802 -2.953
H23 -0.829 -1.763 -0.742
C24 -0.570 -0.073 3.217
H25 1.248 0.841 2.594
H26 -1.275 1.260 -0.654
H27 3.154 -1.234 -2.840
H28 1.115 0.535 4.349

SMILES: CC(=O)O/C=C\[C@H]1C[C@@H]1c1ccncc1

Positions:
H1 -3.325 2.549 0.351
H2 2.458 -1.571 -2.152
C3 -2.095 -0.619 2.023
C4 -2.962 0.277 2.633
C5 -2.072 0.821 0.127
C6 0.735 0.245 -1.011
H7 0.226 0.512 -1.939
C8 -0.681 -1.312 0.121
C9 -2.955 1.645 0.816
H10 2.578 0.687 0.772
H11 2.020 -0.241 -3.242
H12 3.642 -0.306 -2.546
C13 2.912 0.035 -0.036
C14 2.589 -0.501 -2.350
H15 3.966 0.230 -0.220
N16 -3.394 1.400 2.053
C17 -1.614 -0.342 0.744
H18 -1.775 1.077 -0.879
H19 -0.873 -2.349 0.392
N20 0.318 -1.107 -0.639
H21 -3.332 0.086 3.631
H22 0.471 0.976 -0.242
H23 2.801 -1.007 0.289
N24 2.155 0.332 -1.240
H25 -1.791 -1.519 2.540

SMILES: CN(C)C/N=C\c1ccncc1